## Computed bond dissociation enthalpies of Cc1ccc(-c2nccc(P(C)C)n2)cc1 (isolated molecules, 298.15 K, ±0.03 eV)

bond	radicals formed	bond dissociation enthalpy (eV)
C-C	Cc1cc[c]cc1 + CP(C)c1ccn[c]n1	5.115
C-H	Cc1ccc(-c2nc[c]c(P(C)C)n2)cc1 + hydrogen atom, [H]	4.931
C-H	Cc1c[c]c(-c2nccc(P(C)C)n2)cc1 + hydrogen atom, [H]	4.925
C-H	Cc1[c]cc(-c2nccc(P(C)C)n2)cc1 + hydrogen atom, [H]	4.876
C-H	Cc1ccc(-c2n[c]cc(P(C)C)n2)cc1 + hydrogen atom, [H]	4.573
C-C	methyl radical, [CH3] + CP(C)c1ccnc(-c2cc[c]cc2)n1	4.485
C-H	[CH2]P(C)c1ccnc(-c2ccc(C)cc2)n1 + hydrogen atom, [H]	4.239
C-H	[CH2]c1ccc(-c2nccc(P(C)C)n2)cc1 + hydrogen atom, [H]	3.834
C-P	Cc1ccc(-c2n[c]ccn2)cc1 + C[P]C	3.458
C-P	C[P]c1ccnc(-c2ccc(C)cc2)n1 + methyl radical, [CH3]	3.089